Geometry (calculated, isolated molecules, Å, at the energy minimum):

N#CC/N=C/CCc1ccccc1, C11H12N2:

25
N#CC/N=C/CCc1ccccc1 C11H12N2
C 2.8429 1.3329 0.5474
C 2.6047 1.7241 -0.7663
H 0.0174 -1.7860 -0.2435
H 3.8500 1.3394 0.9405
N -2.5880 0.0219 -3.1024
C 0.2488 1.3298 -0.4431
H -1.5966 0.8607 1.3762
H 3.4251 2.0337 -1.3979
H 1.1081 2.0297 -2.2769
H -1.6608 -1.3984 2.2806
C 1.3046 1.7230 -1.2593
H -0.7611 1.3326 -0.8346
C -2.0302 -2.0866 -1.6446
C 1.7855 0.9372 1.3587
C -0.7796 -1.0959 1.7175
H -2.7837 -2.8530 -1.8172
C -2.3601 -0.9174 -2.4687
H 0.1045 -1.5368 2.1805
C -0.6570 0.4391 1.7338
H -1.0589 -2.4705 -1.9735
C 0.4773 0.9298 0.8740
C -0.9062 -1.5896 0.3117
H -0.5171 0.7673 2.7642
H 1.9756 0.6365 2.3818
N -2.0452 -1.7036 -0.2389

Rotational constants (GHz): 1.194, 0.534, 0.411

N#CC/N=C\Cc1ccccc1, C10H10N2:

22
N#CC/N=C\Cc1ccccc1 C10H10N2
C -0.2342 3.1074 -0.4403
N 1.5214 -2.3728 -0.6576
N -0.4234 -2.7430 2.1478
C -0.0040 -3.0360 1.1111
H -0.1866 1.8108 -2.1497
C -0.3184 0.6935 -0.3229
C -0.2877 -0.6548 -1.0005
H -0.9934 -1.3295 -0.5204
H -0.3065 -3.4486 -0.9108
H 1.8839 -0.5227 -1.3216
H 1.0211 -4.3269 -0.1585
C 1.1112 -1.2163 -0.9946
H -0.3122 4.1462 1.4361
H -0.5941 -0.5406 -2.0434
C -0.2381 1.8668 -1.0697
H -0.1776 4.0104 -1.0316
H -0.4529 -0.1294 1.6575
H -0.4502 2.0681 2.7748
C 0.5309 -3.3583 -0.2162
C -0.3901 0.7764 1.0681
C -0.3107 3.1835 0.9452
C -0.3886 2.0158 1.6972

Rotational constants (GHz): 1.960, 0.553, 0.458